Conformers (computed, gas phase, atoms numbered as in the SMILES, hydrogens last, from a machine-learned potential, ±0.004 eV)

NC[C@H](N[SiH3])C(=O)O

conformer: shape | ΔE (eV)
1: H9-N1-C2-C3 -163°; N1-C2-C3-N4 -171°; C2-C3-N4-Si5 87°; C2-C3-C6-O7 133°; C3-C6-O8-H18 8°; hydrogen bond N4-H···O7 2.12 Å; hydrogen bond O8-H···N1 1.79 Å | 0.000
2: H9-N1-C2-C3 -161°; N1-C2-C3-N4 58°; C2-C3-N4-Si5 100°; C2-C3-C6-O7 -40°; C3-C6-O8-H18 -4° | 0.010
3: H9-N1-C2-C3 -162°; N1-C2-C3-N4 51°; C2-C3-N4-Si5 -19°; C2-C3-C6-O7 -50°; C3-C6-O8-H18 -3° | 0.018
4: H9-N1-C2-C3 178°; N1-C2-C3-N4 -62°; C2-C3-N4-Si5 139°; C2-C3-C6-O7 106°; C3-C6-O8-H18 178° | 0.099
5: H9-N1-C2-C3 -166°; N1-C2-C3-N4 -169°; C2-C3-N4-Si5 -45°; C2-C3-C6-O7 140°; C3-C6-O8-H18 7°; hydrogen bond O8-H···N1 1.79 Å | 0.110

NC[C@H](Nc1ccco1)C(=O)O

1: H13-N1-C2-C3 78°; N1-C2-C3-N4 -172°; C2-C3-N4-C5 95°; C3-N4-C5-C6 143°; C2-C3-C10-O11 135°; hydrogen bond N4-H···O11 2.09 Å; hydrogen bond O12-H···N1 1.77 Å | 0.000
2: H13-N1-C2-C3 -160°; N1-C2-C3-N4 59°; C2-C3-N4-C5 86°; C3-N4-C5-C6 18°; C2-C3-C10-O11 -35° | 0.056
3: H13-N1-C2-C3 -77°; N1-C2-C3-N4 -55°; C2-C3-N4-C5 159°; C3-N4-C5-C6 18°; C2-C3-C10-O11 -79°; hydrogen bond N4-H···N1 2.24 Å | 0.064
4: H13-N1-C2-C3 68°; N1-C2-C3-N4 53°; C2-C3-N4-C5 -179°; C3-N4-C5-C6 -17°; C2-C3-C10-O11 78° | 0.095
5: H13-N1-C2-C3 62°; N1-C2-C3-N4 -177°; C2-C3-N4-C5 158°; C3-N4-C5-C6 19°; C2-C3-C10-O11 -79° | 0.177

NCNC(C(=O)O)C(=O)O

1: H11-N1-C2-N3 -162°; N1-C2-N3-C4 87°; C2-N3-C4-C5 144°; N3-C4-C5-O6 -23°; C4-C5-O7-H17 -13°; hydrogen bond N3-H···O6 2.05 Å; hydrogen bond O7-H···O9 1.65 Å; hydrogen bond O10-H···N1 1.68 Å | 0.000
2: H11-N1-C2-N3 55°; N1-C2-N3-C4 72°; C2-N3-C4-C5 120°; N3-C4-C5-O6 -13°; C4-C5-O7-H17 -12°; hydrogen bond N3-H···O6 2.16 Å; hydrogen bond O7-H···O9 1.84 Å; hydrogen bond O10-H···N3 1.87 Å | 0.103
3: H11-N1-C2-N3 -162°; N1-C2-N3-C4 -176°; C2-N3-C4-C5 -49°; N3-C4-C5-O6 -30°; C4-C5-O7-H17 -8°; hydrogen bond O7-H···O9 1.73 Å; hydrogen bond O10-H···N3 1.90 Å | 0.184
4: H11-N1-C2-N3 -75°; N1-C2-N3-C4 -68°; C2-N3-C4-C5 153°; N3-C4-C5-O6 160°; C4-C5-O7-H17 6°; hydrogen bond O7-H···N3 1.92 Å | 0.208
5: H11-N1-C2-N3 68°; N1-C2-N3-C4 180°; C2-N3-C4-C5 -158°; N3-C4-C5-O6 -160°; C4-C5-O7-H17 -6°; hydrogen bond O7-H···N3 1.92 Å | 0.233

NCN[C@H](C(=O)O)C1CCC1

1: H12-N1-C2-N3 70°; N1-C2-N3-C4 49°; C2-N3-C4-C5 -83°; N3-C4-C5-O6 -26°; C4-C5-O7-H18 177° | 0.000
2: H12-N1-C2-N3 174°; N1-C2-N3-C4 -73°; C2-N3-C4-C5 -73°; N3-C4-C5-O6 -24°; C4-C5-O7-H18 176° | 0.025
3: H12-N1-C2-N3 -68°; N1-C2-N3-C4 68°; C2-N3-C4-C5 -97°; N3-C4-C5-O6 162°; C4-C5-O7-H18 6°; hydrogen bond O7-H···N3 1.91 Å | 0.043
4: H12-N1-C2-N3 77°; N1-C2-N3-C4 77°; C2-N3-C4-C5 -105°; N3-C4-C5-O6 -123°; C4-C5-O7-H18 -7°; hydrogen bond O7-H···N1 1.82 Å | 0.063
5: H12-N1-C2-N3 79°; N1-C2-N3-C4 80°; C2-N3-C4-C5 -103°; N3-C4-C5-O6 -132°; C4-C5-O7-H18 -3°; hydrogen bond O7-H···N1 1.80 Å | 0.070

NCN[C@H](C(=O)O)[N+](=O)[O-]

1: H11-N1-C2-N3 74°; N1-C2-N3-C4 64°; C2-N3-C4-C5 -172°; N3-C4-C5-O6 -54°; C4-C5-O7-H17 -180° | 0.000
2: H11-N1-C2-N3 165°; N1-C2-N3-C4 -42°; C2-N3-C4-C5 -160°; N3-C4-C5-O6 -74°; C4-C5-O7-H17 -176° | 0.027
3: H11-N1-C2-N3 163°; N1-C2-N3-C4 -83°; C2-N3-C4-C5 79°; N3-C4-C5-O6 153°; C4-C5-O7-H17 -3°; hydrogen bond O7-H···N1 1.70 Å | 0.058
4: H11-N1-C2-N3 168°; N1-C2-N3-C4 174°; C2-N3-C4-C5 175°; N3-C4-C5-O6 -13°; C4-C5-O7-H17 177° | 0.059
5: H11-N1-C2-N3 89°; N1-C2-N3-C4 -81°; C2-N3-C4-C5 -179°; N3-C4-C5-O6 -12°; C4-C5-O7-H17 176° | 0.072

NCN[C@H](CF)C(=O)O

1: H10-N1-C2-N3 80°; N1-C2-N3-C4 55°; C2-N3-C4-C5 -100°; N3-C4-C5-F6 -50°; N3-C4-C7-O8 173°; hydrogen bond O9-H···N3 1.90 Å | 0.000
2: H10-N1-C2-N3 -167°; N1-C2-N3-C4 177°; C2-N3-C4-C5 -154°; N3-C4-C5-F6 62°; N3-C4-C7-O8 -165°; hydrogen bond O9-H···N3 1.91 Å | 0.024
3: H10-N1-C2-N3 69°; N1-C2-N3-C4 -77°; C2-N3-C4-C5 -91°; N3-C4-C5-F6 -53°; N3-C4-C7-O8 170°; hydrogen bond O9-H···N3 1.91 Å | 0.036
4: H10-N1-C2-N3 52°; N1-C2-N3-C4 -178°; C2-N3-C4-C5 -100°; N3-C4-C5-F6 59°; N3-C4-C7-O8 171°; hydrogen bond O9-H···N3 1.88 Å | 0.055
5: H10-N1-C2-N3 168°; N1-C2-N3-C4 177°; C2-N3-C4-C5 45°; N3-C4-C5-F6 56°; N3-C4-C7-O8 156°; hydrogen bond O9-H···N3 1.95 Å | 0.056